Computed heats of reaction (isolated molecules, 298.15 K, ±0.6 kcal/mol)

reaction: type | reaction enthalpy (kcal/mol) | Gibbs energy of reaction (kcal/mol)
C[Si](C)(C)COCCCl + methane (C) -> chloroethane (CCCl) + COC[Si](C)(C)C: exchange of groups with methane | 4.7 | 2.6